# Bonds broken and formed, computed (isolated molecules, 298.15 K, bond dissociation enthalpies in kJ/mol, machine-learned potential, ±2 kJ/mol)

Cc1nnno1 + chloromethane (CCl) → methane (C) + ClCc1nnno1: ΔH 13 kJ/mol
  broken: H-C in Cc1nnno1 399, C-Cl in chloromethane (CCl) 350
  formed: H-C in methane (C) 438, C-Cl in ClCc1nnno1 298

C#CCC=COC[SiH3] + chlorine (ClCl) → [SiH3]COC=CCl + chloromethylacetylene (C#CCCl): ΔH -65 kJ/mol
  broken: C-C in C#CCC=COC[SiH3] 381, Cl-Cl in chlorine (ClCl) 242
  formed: C-Cl in [SiH3]COC=CCl 397, C-Cl in chloromethylacetylene (C#CCCl) 291